Acidities (computed, isolated molecules, 298.15 K, ±2 kJ/mol)

NCc1coc(Cc2ccccc2)n1:

ion formed: atom; deprotonation enthalpy (kJ/mol)
[NH-]Cc1coc(Cc2ccccc2)n1: N; 1644.2

Oc1nc(Cl)cs1:

[O-]c1nc(Cl)cs1: O; 1358.9

C1COC2CCNC2C1:

C1COC2CC[N-]C2C1: N; 1621.3

CN(C)CCCCCO:

CN(C)CCCCC[O-]: O; 1571.2

CC(=O)NCNC(=O)NCS:

CC(=O)NCNC(=O)NC[S-]: S; 1423.9
CC(=O)NCNC(=O)[N-]CS: N; 1442.6
CC(=O)NC[N-]C(=O)NCS: N; 1445.6
CC(=O)[N-]CNC(=O)NCS: N; 1459.1
[CH2-]C(=O)NCNC(=O)NCS: C; 1501.4

ONc1cnn[nH]1:

ONc1cnn[n-]1: N; 1398.5
O[N-]c1cnn[nH]1: N; 1450.9
[O-]Nc1cnn[nH]1: O; 1462.8

CC(C)N1CCC(CO)C1:

CC(C)N1CCC(C[O-])C1: O; 1572.1

CC(=O)ON=CC1CCC1:

[CH2-]C(=O)ON=CC1CCC1: C; 1541.4